## Calculated dissociation curves (isolated molecules, molecules kept rigid in the shapes that they have in contact, zero with the same shapes far apart, from a machine-learned potential, ±0.1 kcal/mol)

### OCCO[SiH3] and CF (fluoromethane), Si···F

distance (Å)	interaction energy (kcal/mol)
2.95	-3.7
3.15	-4.4
3.35	-4.6
3.55	-4.5
3.75	-4.2
4.05	-3.6
4.35	-3.0
4.85	-2.0
5.35	-1.2
6.35	-0.4
7.35	-0.2
9.35	0.0

### C (methane) and CC(C)=O (acetone), C···C

distance (Å)	interaction energy (kcal/mol)
3.18	-0.5
3.38	-1.2
3.58	-1.3
3.78	-1.3
3.98	-1.1
4.28	-0.8
4.58	-0.6
5.08	-0.3
5.58	-0.2
6.58	-0.1
7.58	0.0
9.58	0.0

### C=COCCC and c1cc[nH]c1 (pyrrole), C···N

distance (Å)	interaction energy (kcal/mol)
2.78	-3.7
2.98	-6.3
3.18	-6.9
3.38	-6.6
3.58	-5.9
3.88	-4.6
4.18	-3.6
4.68	-2.3
5.18	-1.4
6.18	-0.6
7.18	-0.4
9.18	-0.1

### C=CNC(N)=O and N (ammonia), H···N

distance (Å)	interaction energy (kcal/mol)
1.64	-4.0
1.84	-8.0
2.04	-8.9
2.24	-8.4
2.44	-7.4
2.74	-5.6
3.04	-4.1
3.54	-2.4
4.04	-1.4
5.04	-0.5
6.04	-0.2
8.04	0.0